Calculated tautomers (isolated molecules, 298.15 K, ±0.016 eV):

| tautomer A | tautomer B | ΔH (A to B) (eV) | ΔG (A to B) (eV) |
| --- | --- | --- | --- |
| CC(=O)C(=O)C(=O)O | C=C(O)C(=O)C(=O)O | 0.055 | 0.130 |